# Enthalpies of homolysis, computed (gas phase, 298.15 K, some bonds left out, ±0.5 kcal/mol)

## NC(=O)C1CCCC1O[N+](=O)[O-]

bond: radicals formed, enthalpy of homolysis (kcal/mol)
N-O: NC(=O)C1CCCC1[O] + O=[N+][O-], 42.1
C-O: NC(=O)C1[CH]CCC1 + [O][N+](=O)[O-], 84.1
C-C: N[C]=O + O=[N+]([O-])OC1[CH]CCC1, 85.6
C-H: NC(=O)[C]1CCCC1O[N+](=O)[O-] + [H] (hydrogen atom), 93.4
C-H: NC(=O)C1[CH]CCC1O[N+](=O)[O-] + [H] (hydrogen atom), 98.7
C-H: NC(=O)C1C[CH]CC1O[N+](=O)[O-] + [H] (hydrogen atom), 98.8
C-H: NC(=O)C1CC[CH]C1O[N+](=O)[O-] + [H] (hydrogen atom), 99.2
C-H: NC(=O)C1CCC[C]1O[N+](=O)[O-] + [H] (hydrogen atom), 99.6
C-N: [NH2] (amino radical) + O=[C]C1CCCC1O[N+](=O)[O-], 101.3
N-H: [NH]C(=O)C1CCCC1O[N+](=O)[O-] + [H] (hydrogen atom), 113.4

## NC(=O)C1CCCC1[N+](=O)[O-]

C-N: NC(=O)C1[CH]CCC1 + O=[N+][O-], 62.0
C-C: N[C]=O + O=[N+]([O-])C1[CH]CCC1, 85.5
C-H: NC(=O)C1CCC[C]1[N+](=O)[O-] + [H] (hydrogen atom), 90.7
C-H: NC(=O)[C]1CCCC1[N+](=O)[O-] + [H] (hydrogen atom), 91.5
C-H: NC(=O)C1C[CH]CC1[N+](=O)[O-] + [H] (hydrogen atom), 98.0
C-H: NC(=O)C1CC[CH]C1[N+](=O)[O-] + [H] (hydrogen atom), 98.2
C-H: NC(=O)C1[CH]CCC1[N+](=O)[O-] + [H] (hydrogen atom), 99.6
C-N: [NH2] (amino radical) + O=[C]C1CCCC1[N+](=O)[O-], 101.5
N-H: [NH]C(=O)C1CCCC1[N+](=O)[O-] + [H] (hydrogen atom), 114.7

## NC1CCCC1Br

C-Br: NC1[CH]CCC1 + [Br] (bromine atom), 70.7
C-N: [NH2] (amino radical) + BrC1[CH]CCC1, 81.4
C-H: NC1CC[CH]C1Br + [H] (hydrogen atom), 93.8
C-H: NC1CCC[C]1Br + [H] (hydrogen atom), 96.3
C-H: NC1C[CH]CC1Br + [H] (hydrogen atom), 97.1
C-H: NC1[CH]CCC1Br + [H] (hydrogen atom), 97.5
N-H: [NH]C1CCCC1Br + [H] (hydrogen atom), 100.7

## NC1CCCC1C(=O)O

C-N: [NH2] (amino radical) + O=C(O)C1[CH]CCC1, 85.8
C-H: N[C]1CCCC1C(=O)O + [H] (hydrogen atom), 90.1
C-H: NC1CCC[C]1C(=O)O + [H] (hydrogen atom), 90.1
C-C: NC1[CH]CCC1 + O=[C]O, 91.9
C-H: NC1C[CH]CC1C(=O)O + [H] (hydrogen atom), 96.6
C-H: NC1[CH]CCC1C(=O)O + [H] (hydrogen atom), 97.1
C-H: NC1CC[CH]C1C(=O)O + [H] (hydrogen atom), 97.5
N-H: [NH]C1CCCC1C(=O)O + [H] (hydrogen atom), 101.5
O-H: NC1CCCC1C([O])=O + [H] (hydrogen atom), 110.3
C-O: NC1CCCC1[C]=O + [OH] (hydroxyl radical), 110.6